**Calculated enthalpies of isomers (gas phase, 298.15 K, from a machine-learned potential, ±0.3 kcal/mol)**

C12H15NO2:

| isomer | ΔH relative to the lowest isomer listed (kcal/mol) |
| --- | --- |
| COC/C=C\c1cccc(NC(C)=O)c1 | 1.6 |
| COC/C=C/c1cccc(NC(C)=O)c1 | 0.0 |

C9H15P:

| isomer | ΔH relative to the lowest isomer listed (kcal/mol) |
| --- | --- |
| CP(C)[C@@H]1C=C1C1CCC1 | 56.4 |
| C=CC[C@@H]1[C@@H]2[C@H]1[C@H]2P(C)C | 47.4 |
| CP(C)C1=C[C@@H](C2CC2)C1 | 36.0 |
| C=C(C)[C@@H]1C=C(P(C)C)C1 | 26.3 |
| CP(C)[C@H]1C=C[C@H](C)C=C1 | 0.0 |

C14H15NO2:

| isomer | ΔH relative to the lowest isomer listed (kcal/mol) |
| --- | --- |
| CO/C(Cc1ccco1)=N\Cc1ccccc1 | 4.8 |
| CO/C(Cc1ccco1)=N/Cc1ccccc1 | 0.0 |